Calculated proton affinities of c1ncc2c(n1)NCN2 (gas phase, 298.15 K, ±0.5 kcal/mol)

ion formed: atom, proton affinity (kcal/mol)
c1nc2c(c[nH+]1)NCN2: N, 233.7
c1ncc2c([nH+]1)NCN2: N, 224.0
c1ncc2c(n1)NC[NH2+]2: N, 204.7
c1ncc2c(n1)[NH2+]CN2: N, 203.8